Heats of reaction, calculated (gas phase, 298.15 K, ±2 kJ/mol)

reaction	type	ΔH (kJ/mol)	Gibbs energy of reaction (kJ/mol)
CSC1C=CCC1 + OO = CS(=O)C1C=CCC1 + O	oxidation of the sulfur atom with hydrogen peroxide	-220	-215
CSC1C=CCC1 + Br = CSC1CCCC1Br	addition of hydrogen bromide to the C=C bond	-67	-23
COc1ccn[nH]1 + O[N+](=O)[O-] = COc1[nH]ncc1[N+](=O)[O-] + O	nitration of the aromatic ring with nitric acid	-107	-102
COc1ccn[nH]1 + ClCl = ClCOc1ccn[nH]1 + Cl	chlorination of a saturated carbon	-121	-119
CC(=O)CC=CC(F)F + BrBr = CC(=O)CC(Br)C(Br)C(F)F	addition of bromine to the C=C bond	-115	-63
CC(=O)CC=CC(F)F + [H][H] = CC(=O)CCCC(F)F	hydrogenation of the C=C bond	-132	-91
CNc1ncsn1 + ClCl = CNc1nsc(Cl)n1 + Cl	chlorination of the aromatic ring	-113	-111
CNc1ncsn1 + O[N+](=O)[O-] = CNc1nsc([N+](=O)[O-])n1 + O	nitration of the aromatic ring with nitric acid	-91	-87